## Bond dissociation enthalpies (computed, isolated molecules, 298.15 K, machine-learned potential, ±0.5 kcal/mol)

### C=COC(C)C=C

bond,radicals formed,bond dissociation enthalpy (kcal/mol)
C-O,C=C[O] + C=C[CH]C,51.2
C-C,C=C[CH]OC=C + [CH3] (methyl radical),74.1
C-H,C=CO[C](C)C=C + [H] (hydrogen atom),83.0
C-C,C=CO[CH]C + [CH]=C (vinyl radical),97.3
C-O,[CH]=C (vinyl radical) + C=CC(C)[O],101.2
C-H,[CH2]C(C=C)OC=C + [H] (hydrogen atom),103.1
C-H,C=[C]OC(C)C=C + [H] (hydrogen atom),108.8
C-H,C=[C]C(C)OC=C + [H] (hydrogen atom),108.8
C-H,[CH]=CC(C)OC=C + [H] (hydrogen atom),111.0
C-H,[CH]=COC(C)C=C + [H] (hydrogen atom),112.5

### C#CCCN(C=O)CO

bond,radicals formed,bond dissociation enthalpy (kcal/mol)
C-C,C#C[CH2] + [CH2]N(C=O)CO,73.2
C-H,C#C[CH]CN(C=O)CO + [H] (hydrogen atom),90.8
C-O,C#CCCN([CH2])C=O + [OH] (hydroxyl radical),92.3
C-H,C#CCCN([CH]O)C=O + [H] (hydrogen atom),93.0
C-N,C#CCC[N]CO + [CH]=O (formyl radical),95.2
C-H,C#CCCN([C]=O)CO + [H] (hydrogen atom),95.2
C-N,C#CCC[N]C=O + [CH2]O,95.7
C-N,C#CC[CH2] + O=C[N]CO,95.7
C-H,C#CC[CH]N(C=O)CO + [H] (hydrogen atom),97.6
O-H,C#CCCN(C=O)C[O] + [H] (hydrogen atom),106.8
C-C,[C]#C + [CH2]CN(C=O)CO,126.0
C-H,[C]#CCCN(C=O)CO + [H] (hydrogen atom),133.5

### C#Cc1cnccc1F

bond,radicals formed,bond dissociation enthalpy (kcal/mol)
C-H,C#Cc1cn[c]cc1F + [H] (hydrogen atom),108.2
C-H,C#Cc1[c]nccc1F + [H] (hydrogen atom),108.7
C-H,C#Cc1cnc[c]c1F + [H] (hydrogen atom),115.8
C-F,C#Cc1[c]ccnc1 + [F] (fluorine atom),126.2
C-H,[C]#Cc1cnccc1F + [H] (hydrogen atom),132.1
C-C,[C]#C + Fc1[c]cncc1,141.0

### FC1CN1

bond,radicals formed,bond dissociation enthalpy (kcal/mol)
N-H,FC1C[N]1 + [H] (hydrogen atom),98.0
C-H,FC1[CH]N1 + [H] (hydrogen atom),104.5
C-H,F[C]1CN1 + [H] (hydrogen atom),106.2
C-F,[F] (fluorine atom) + [CH]1CN1,120.5

### N#CC1C=CCCC1

bond,radicals formed,bond dissociation enthalpy (kcal/mol)
C-H,N#C[C]1C=CCCC1 + [H] (hydrogen atom),77.8
C-H,N#CC1C=C[CH]CC1 + [H] (hydrogen atom),84.3
C-H,N#CC1C=CC[CH]C1 + [H] (hydrogen atom),99.0
C-H,N#CC1[CH]CCC=C1 + [H] (hydrogen atom),100.5
C-C,[C]#N + [CH]1C=CCCC1,104.0
C-H,N#CC1C=[C]CCC1 + [H] (hydrogen atom),109.5
C-H,N#CC1[C]=CCCC1 + [H] (hydrogen atom),111.0

### C=Cc1ccncc1N

bond,radicals formed,bond dissociation enthalpy (kcal/mol)
N-H,C=Cc1ccncc1[NH] + [H] (hydrogen atom),89.8
C-H,C=[C]c1ccncc1N + [H] (hydrogen atom),101.2
C-N,C=Cc1[c]cncc1 + [NH2] (amino radical),103.5
C-H,C=Cc1ccn[c]c1N + [H] (hydrogen atom),106.4
C-H,C=Cc1c[c]ncc1N + [H] (hydrogen atom),108.4
C-H,[CH]=Cc1ccncc1N + [H] (hydrogen atom),111.6
C-H,C=Cc1[c]cncc1N + [H] (hydrogen atom),112.8
C-C,[CH]=C (vinyl radical) + Nc1[c]ccnc1,115.7

### CN(C)CC(=O)CBr

bond,radicals formed,bond dissociation enthalpy (kcal/mol)
C-Br,[CH2]C(=O)CN(C)C + [Br] (bromine atom),62.4
C-N,C[N]C + [CH2]C(=O)CBr,73.2
C-C,[CH2]N(C)C + O=[C]CBr,74.8
C-H,CN(C)[CH]C(=O)CBr + [H] (hydrogen atom),77.0
C-N,[CH3] (methyl radical) + C[N]CC(=O)CBr,78.6
C-C,CN(C)C[C]=O + [CH2]Br,80.3
C-H,CN(C)CC(=O)[CH]Br + [H] (hydrogen atom),91.2
C-H,[CH2]N(C)CC(=O)CBr + [H] (hydrogen atom),92.8

### Cc1cocc1C#N

bond,radicals formed,bond dissociation enthalpy (kcal/mol)
C-H,[CH2]c1cocc1C#N + [H] (hydrogen atom),91.4
C-C,[CH3] (methyl radical) + N#Cc1[c]coc1,113.4
C-H,Cc1co[c]c1C#N + [H] (hydrogen atom),120.8
C-H,Cc1[c]occ1C#N + [H] (hydrogen atom),120.9
C-C,Cc1[c]coc1 + [C]#N,141.2